Computed vibrations (gas phase, harmonic):

CS[C@H]1C[C@@H](Br)[C@H]2CC[C@H](C(F)F)[C@H]21, C10H15BrF2S:

Vibrational wavenumbers, cm⁻¹: 40, 63, 90, 97, 106, 144, 162, 170, 194, 207, 228, 259, 317, 332, 369, 453, 499, 546, 568, 582, 644, 723, 739, 756, 797, 859, 881, 904, 931, 948, 974, 978, 982, 987, 1021, 1029, 1072, 1095, 1096, 1127, 1146, 1148, 1179, 1192, 1209, 1238, 1257, 1277, 1278, 1294, 1314, 1326, 1332, 1336, 1349, 1357, 1363, 1378, 1394, 1404, 1432, 1477, 1493, 1494, 1503, 1512, 3030, 3042, 3044, 3045, 3052, 3057, 3075, 3088, 3102, 3116, 3120, 3124, 3127, 3132, 3147
Zero-point energy: 150.0 kcal/mol
Entropy at 298.15 K (vibrations below 60 cm^-1 counted as 60): 507.5 J/(mol K)
Rotational constants (GHz): 0.715, 0.266, 0.212

COCC/N=C/C(F)(F)F, C5H8F3NO:

Vibrational wavenumbers, cm⁻¹: 20, 44, 90, 97, 137, 191, 233, 279, 335, 383, 408, 428, 533, 562, 607, 707, 867, 890, 926, 954, 1060, 1083, 1132, 1175, 1182, 1190, 1207, 1229, 1266, 1294, 1341, 1376, 1402, 1424, 1482, 1499, 1501, 1509, 1524, 1749, 2992, 3000, 3013, 3039, 3058, 3077, 3106, 3147
Zero-point energy: 85.4 kcal/mol
Entropy at 298.15 K (vibrations below 60 cm^-1 counted as 60): 430.8 J/(mol K)
Rotational constants (GHz): 2.436, 0.624, 0.559

Nc1ccc(/C=C/C=C/F)cc1, C10H10FN:

Vibrational wavenumbers, cm⁻¹: 29, 72, 77, 125, 209, 222, 275, 286, 313, 372, 399, 419, 447, 515, 521, 605, 620, 654, 730, 804, 811, 825, 838, 867, 873, 923, 952, 969, 995, 1031, 1089, 1136, 1146, 1169, 1199, 1242, 1246, 1308, 1313, 1330, 1339, 1360, 1369, 1471, 1557, 1625, 1655, 1668, 1672, 1708, 3139, 3157, 3168, 3171, 3181, 3184, 3194, 3214, 3570, 3673
Zero-point energy: 110.1 kcal/mol
Entropy at 298.15 K (vibrations below 60 cm^-1 counted as 60): 439.1 J/(mol K)
Rotational constants (GHz): 4.472, 0.288, 0.271

Nc1ccc(/C=C/C=C\F)cc1, C10H10FN:

Vibrational wavenumbers, cm⁻¹: 26, 72, 82, 137, 187, 200, 288, 293, 355, 360, 413, 432, 476, 538, 557, 618, 651, 714, 730, 769, 813, 824, 835, 870, 874, 914, 952, 970, 995, 1016, 1031, 1090, 1146, 1158, 1198, 1234, 1251, 1298, 1314, 1327, 1348, 1360, 1421, 1472, 1557, 1624, 1654, 1663, 1672, 1704, 3135, 3167, 3171, 3181, 3184, 3189, 3197, 3239, 3568, 3672
Zero-point energy: 110.3 kcal/mol
Entropy at 298.15 K (vibrations below 60 cm^-1 counted as 60): 437.0 J/(mol K)
Rotational constants (GHz): 3.255, 0.330, 0.300